A distorted molecule, calculated positions (Å), relaxed positions (Å), forces (eV/Å, ±0.009) and work on the way back, half of force times distance (eV). Atoms in the order of the SMILES, hydrogens last

O=C(CC1CCC1)C(=O)C[C@@H]1CO1

27
positions, relaxed positions, forces, work
O 0.537 1.978 1.466 0.491 1.982 1.551 0.962 0.850 2.858 0.101
C -0.355 1.553 0.819 -0.312 1.507 0.779 1.007 -1.470 -4.119 0.138
C -1.364 0.511 1.165 -1.355 0.499 1.156 -3.037 2.245 -4.654 -0.006
C -1.013 -0.863 0.712 -0.936 -0.890 0.690 2.824 0.965 -1.881 0.116
C -1.841 -2.058 1.016 -1.787 -2.097 1.139 0.076 0.944 3.808 0.218
C -0.537 -2.746 1.300 -0.476 -2.905 1.259 1.869 -6.951 -1.618 0.643
C 0.397 -1.561 1.336 0.286 -1.564 1.351 -4.839 1.207 1.451 0.278
C -0.167 1.860 -0.710 -0.270 1.941 -0.697 -5.290 0.092 -2.086 0.263
O -1.197 1.770 -1.449 -1.218 1.725 -1.420 2.217 -0.266 1.862 0.010
C 0.992 2.509 -1.285 0.995 2.612 -1.172 4.428 5.628 2.230 0.422
C 2.142 1.513 -1.682 1.940 1.551 -1.684 -11.835 -0.444 0.898 1.186
C 1.504 0.532 -2.550 1.476 0.453 -2.526 -2.651 -1.192 0.546 0.091
O 1.746 0.243 -1.164 1.751 0.240 -1.133 1.053 -0.368 0.268 0.007
H -1.395 0.566 2.126 -1.458 0.514 2.241 -0.232 -0.166 6.235 0.370
H -2.468 0.970 0.871 -2.304 0.768 0.690 2.606 -1.497 0.063 0.359
H -0.764 -0.907 -0.330 -0.820 -0.901 -0.395 -0.126 0.441 -0.842 0.032
H -2.657 -2.389 0.394 -2.561 -2.457 0.463 0.234 -0.217 -0.339 0.007
H -2.208 -1.828 2.050 -2.224 -1.913 2.122 -0.594 -0.397 -0.726 -0.005
H -0.437 -3.600 2.086 -0.382 -3.603 2.088 -0.514 1.972 -0.310 -0.017
H -0.250 -3.492 0.483 -0.247 -3.424 0.330 -0.382 1.269 0.033 0.040
H 1.324 -1.436 0.827 1.245 -1.470 0.848 0.386 -0.133 -0.229 -0.015
H 0.314 -1.334 2.398 0.387 -1.239 2.388 1.205 0.782 0.054 0.081
H 1.439 3.243 -0.170 1.455 3.142 -0.340 -1.113 -2.106 -3.238 0.373
H 0.750 3.450 -2.057 0.746 3.310 -1.969 0.474 -3.057 1.775 0.291
H 3.039 1.679 -1.858 2.980 1.844 -1.762 8.044 1.931 -0.833 -0.118
H 0.402 0.363 -2.814 0.427 0.402 -2.794 1.604 1.294 0.372 0.049
H 2.117 -0.004 -3.166 2.171 -0.029 -3.201 1.624 -1.356 -1.581 0.088

Sum of the work: 5.002 eV. Energy above the relaxed shape: 5.242 eV